Computed enthalpies of homolysis (isolated molecules, 298.15 K, some bonds left out, machine-learned potential, ±0.5 kcal/mol):

CC(=O)OCO:

{"bond": "C-C", "radicals_formed": "[CH3] + O=[C]OCO", "enthalpy_of_homolysis_kcal_per_mol": 95.5}
{"bond": "C-O", "radicals_formed": "C[C]=O + [O]CO", "enthalpy_of_homolysis_kcal_per_mol": 99.1}
{"bond": "C-O", "radicals_formed": "CC([O])=O + [CH2]O", "enthalpy_of_homolysis_kcal_per_mol": 92.7}
{"bond": "C-O", "radicals_formed": "[CH2]OC(C)=O + [OH]", "enthalpy_of_homolysis_kcal_per_mol": 100.7}
{"bond": "C-H", "radicals_formed": "[CH2]C(=O)OCO + [H]", "enthalpy_of_homolysis_kcal_per_mol": 98.5}
{"bond": "C-H", "radicals_formed": "CC(=O)O[CH]O + [H]", "enthalpy_of_homolysis_kcal_per_mol": 98.1}
{"bond": "O-H", "radicals_formed": "CC(=O)OC[O] + [H]", "enthalpy_of_homolysis_kcal_per_mol": 107.5}

FC(F)CCCC(F)F:

{"bond": "C-F", "radicals_formed": "[F] + F[CH]CCCC(F)F", "enthalpy_of_homolysis_kcal_per_mol": 121.8}
{"bond": "C-C", "radicals_formed": "F[CH]F + [CH2]CCC(F)F", "enthalpy_of_homolysis_kcal_per_mol": 95.5}
{"bond": "C-C", "radicals_formed": "[CH2]C(F)F + [CH2]CC(F)F", "enthalpy_of_homolysis_kcal_per_mol": 91.6}
{"bond": "C-H", "radicals_formed": "F[C](F)CCCC(F)F + [H]", "enthalpy_of_homolysis_kcal_per_mol": 101.2}
{"bond": "C-H", "radicals_formed": "FC(F)[CH]CCC(F)F + [H]", "enthalpy_of_homolysis_kcal_per_mol": 101.7}
{"bond": "C-H", "radicals_formed": "FC(F)C[CH]CC(F)F + [H]", "enthalpy_of_homolysis_kcal_per_mol": 99.4}

O=NCC[N+](=O)[O-]:

{"bond": "C-N", "radicals_formed": "[N]=O + [CH2]C[N+](=O)[O-]", "enthalpy_of_homolysis_kcal_per_mol": 38.6}
{"bond": "C-C", "radicals_formed": "[CH2]N=O + [CH2][N+](=O)[O-]", "enthalpy_of_homolysis_kcal_per_mol": 58.6}
{"bond": "C-H", "radicals_formed": "O=N[CH]C[N+](=O)[O-] + [H]", "enthalpy_of_homolysis_kcal_per_mol": 70.9}
{"bond": "C-N", "radicals_formed": "[CH2]CN=O + O=[N+][O-]", "enthalpy_of_homolysis_kcal_per_mol": 58.0}

NCCC1CO1:

{"bond": "C-N", "radicals_formed": "[NH2] + [CH2]CC1CO1", "enthalpy_of_homolysis_kcal_per_mol": 85.9}
{"bond": "C-C", "radicals_formed": "[CH2]N + [CH2]C1CO1", "enthalpy_of_homolysis_kcal_per_mol": 80.3}
{"bond": "C-C", "radicals_formed": "[CH2]CN + [CH]1CO1", "enthalpy_of_homolysis_kcal_per_mol": 96.6}
{"bond": "N-H", "radicals_formed": "[NH]CCC1CO1 + [H]", "enthalpy_of_homolysis_kcal_per_mol": 99.3}
{"bond": "C-H", "radicals_formed": "N[CH]CC1CO1 + [H]", "enthalpy_of_homolysis_kcal_per_mol": 90.5}
{"bond": "C-H", "radicals_formed": "NC[CH]C1CO1 + [H]", "enthalpy_of_homolysis_kcal_per_mol": 96.8}
{"bond": "C-H", "radicals_formed": "NCC[C]1CO1 + [H]", "enthalpy_of_homolysis_kcal_per_mol": 102.4}
{"bond": "C-H", "radicals_formed": "NCCC1[CH]O1 + [H]", "enthalpy_of_homolysis_kcal_per_mol": 103.5}

C=CCCC(=S)C#N:

{"bond": "C-C", "radicals_formed": "[CH]=C + [CH2]CC(=S)C#N", "enthalpy_of_homolysis_kcal_per_mol": 101.2}
{"bond": "C-C", "radicals_formed": "[CH2]C=C + [CH2]C(=S)C#N", "enthalpy_of_homolysis_kcal_per_mol": 56.8}
{"bond": "C-C", "radicals_formed": "[CH2]CC=C + N#C[C]=S", "enthalpy_of_homolysis_kcal_per_mol": 83.1}
{"bond": "C-C", "radicals_formed": "C=CCC[C]=S + [C]#N", "enthalpy_of_homolysis_kcal_per_mol": 110.2}
{"bond": "C-H", "radicals_formed": "[CH]=CCCC(=S)C#N + [H]", "enthalpy_of_homolysis_kcal_per_mol": 111.7}
{"bond": "C-H", "radicals_formed": "C=[C]CCC(=S)C#N + [H]", "enthalpy_of_homolysis_kcal_per_mol": 108.4}
{"bond": "C-H", "radicals_formed": "C=C[CH]CC(=S)C#N + [H]", "enthalpy_of_homolysis_kcal_per_mol": 85.8}
{"bond": "C-H", "radicals_formed": "C=CC[CH]C(=S)C#N + [H]", "enthalpy_of_homolysis_kcal_per_mol": 78.9}

CC(C)(C)CC(=O)CF:

{"bond": "C-C", "radicals_formed": "[CH3] + C[C](C)CC(=O)CF", "enthalpy_of_homolysis_kcal_per_mol": 86.3}
{"bond": "C-C", "radicals_formed": "C[C](C)C + [CH2]C(=O)CF", "enthalpy_of_homolysis_kcal_per_mol": 79.7}
{"bond": "C-C", "radicals_formed": "[CH2]C(C)(C)C + O=[C]CF", "enthalpy_of_homolysis_kcal_per_mol": 85.2}
{"bond": "C-C", "radicals_formed": "CC(C)(C)C[C]=O + [CH2]F", "enthalpy_of_homolysis_kcal_per_mol": 82.1}
{"bond": "C-F", "radicals_formed": "[CH2]C(=O)CC(C)(C)C + [F]", "enthalpy_of_homolysis_kcal_per_mol": 104.3}
{"bond": "C-H", "radicals_formed": "[CH2]C(C)(C)CC(=O)CF + [H]", "enthalpy_of_homolysis_kcal_per_mol": 102.3}
{"bond": "C-H", "radicals_formed": "CC(C)(C)[CH]C(=O)CF + [H]", "enthalpy_of_homolysis_kcal_per_mol": 91.6}
{"bond": "C-H", "radicals_formed": "CC(C)(C)CC(=O)[CH]F + [H]", "enthalpy_of_homolysis_kcal_per_mol": 90.5}

CC(C)CNC[N+](=O)[O-]:

{"bond": "C-C", "radicals_formed": "[CH3] + C[CH]CNC[N+](=O)[O-]", "enthalpy_of_homolysis_kcal_per_mol": 88.6}
{"bond": "C-C", "radicals_formed": "C[CH]C + [CH2]NC[N+](=O)[O-]", "enthalpy_of_homolysis_kcal_per_mol": 83.1}
{"bond": "C-N", "radicals_formed": "[CH2]C(C)C + [NH]C[N+](=O)[O-]", "enthalpy_of_homolysis_kcal_per_mol": 86.5}
{"bond": "C-N", "radicals_formed": "CC(C)C[NH] + [CH2][N+](=O)[O-]", "enthalpy_of_homolysis_kcal_per_mol": 87.4}
{"bond": "C-H", "radicals_formed": "[CH2]C(C)CNC[N+](=O)[O-] + [H]", "enthalpy_of_homolysis_kcal_per_mol": 102.4}
{"bond": "C-H", "radicals_formed": "C[C](C)CNC[N+](=O)[O-] + [H]", "enthalpy_of_homolysis_kcal_per_mol": 96.8}
{"bond": "C-H", "radicals_formed": "CC(C)[CH]NC[N+](=O)[O-] + [H]", "enthalpy_of_homolysis_kcal_per_mol": 94.2}
{"bond": "N-H", "radicals_formed": "CC(C)C[N]C[N+](=O)[O-] + [H]", "enthalpy_of_homolysis_kcal_per_mol": 100.8}
{"bond": "C-H", "radicals_formed": "CC(C)CN[CH][N+](=O)[O-] + [H]", "enthalpy_of_homolysis_kcal_per_mol": 82.9}
{"bond": "C-N", "radicals_formed": "[CH2]NCC(C)C + O=[N+][O-]", "enthalpy_of_homolysis_kcal_per_mol": 58.1}

COc1ccc(N)cn1:

{"bond": "C-O", "radicals_formed": "[CH3] + Nc1ccc([O])nc1", "enthalpy_of_homolysis_kcal_per_mol": 64.7}
{"bond": "C-O", "radicals_formed": "C[O] + Nc1cc[c]nc1", "enthalpy_of_homolysis_kcal_per_mol": 103.4}
{"bond": "C-N", "radicals_formed": "COc1cc[c]cn1 + [NH2]", "enthalpy_of_homolysis_kcal_per_mol": 103.5}
{"bond": "C-H", "radicals_formed": "[CH2]Oc1ccc(N)cn1 + [H]", "enthalpy_of_homolysis_kcal_per_mol": 97.9}
{"bond": "C-H", "radicals_formed": "COc1[c]cc(N)cn1 + [H]", "enthalpy_of_homolysis_kcal_per_mol": 114.2}
{"bond": "C-H", "radicals_formed": "COc1c[c]c(N)cn1 + [H]", "enthalpy_of_homolysis_kcal_per_mol": 112.7}
{"bond": "N-H", "radicals_formed": "COc1ccc([NH])cn1 + [H]", "enthalpy_of_homolysis_kcal_per_mol": 87.9}
{"bond": "C-H", "radicals_formed": "COc1ccc(N)[c]n1 + [H]", "enthalpy_of_homolysis_kcal_per_mol": 107.6}